**Conformers, calculated (isolated molecules, atoms numbered as in the SMILES, hydrogens last, ±0.4 kJ/mol)**

COC(CCCl)(OC)c1ccccc1:

conformer	shape	relative energy (kJ/mol)
1	C1-O2-C3-C4 180°; O2-C3-C4-C5 177°; C3-C4-C5-Cl6 -177°; O2-C3-O7-C8 -59°; O2-C3-C9-C10 -133°	0.00
2	C1-O2-C3-C4 -59°; O2-C3-C4-C5 -68°; C3-C4-C5-Cl6 75°; O2-C3-O7-C8 56°; O2-C3-C9-C10 18°	5.79
3	C1-O2-C3-C4 -56°; O2-C3-C4-C5 93°; C3-C4-C5-Cl6 -175°; O2-C3-O7-C8 56°; O2-C3-C9-C10 20°	12.89
4	C1-O2-C3-C4 -173°; O2-C3-C4-C5 -76°; C3-C4-C5-Cl6 72°; O2-C3-O7-C8 -60°; O2-C3-C9-C10 -151°	13.46

Cc1cc([C@H](N)O)c(CCNc2cnns2)nn1:

conformer	shape	relative energy (kJ/mol)
1	C3-C4-C5-N6 104°; C4-C5-N6-H24 -61°; C4-C5-O7-H26 -74°; C4-C8-C9-C10 175°; C8-C9-C10-N11 65°; hydrogen bond N11-H···N17 2.27 Å	0.00
2	C3-C4-C5-N6 16°; C4-C5-N6-H24 177°; C4-C5-O7-H26 69°; C4-C8-C9-C10 -180°; C8-C9-C10-N11 -63°; hydrogen bond N11-H···N17 2.28 Å	4.48
3	C3-C4-C5-N6 13°; C4-C5-N6-H24 179°; C4-C5-O7-H26 67°; C4-C8-C9-C10 -175°; C8-C9-C10-N11 61°; hydrogen bond N11-H···N17 2.29 Å	5.85
4	C3-C4-C5-N6 9°; C4-C5-N6-H24 179°; C4-C5-O7-H26 68°; C4-C8-C9-C10 -104°; C8-C9-C10-N11 -67°; hydrogen bond N11-H···N17 2.11 Å	7.45
5	C3-C4-C5-N6 3°; C4-C5-N6-H24 -74°; C4-C5-O7-H26 -174°; C4-C8-C9-C10 -110°; C8-C9-C10-N11 -177°	10.94

C=C[C@H](S/C=C/C#CC)C(=C)C:

conformer	shape	relative energy (kJ/mol)
1	C1-C2-C3-S4 -118°; C2-C3-S4-C5 179°; C3-S4-C5-C6 -150°; C2-C3-C10-C11 -129°	0.00
2	C1-C2-C3-S4 -119°; C2-C3-S4-C5 -72°; C3-S4-C5-C6 150°; C2-C3-C10-C11 5°	0.38
3	C1-C2-C3-S4 -115°; C2-C3-S4-C5 63°; C3-S4-C5-C6 148°; C2-C3-C10-C11 -126°	0.97
4	C1-C2-C3-S4 -116°; C2-C3-S4-C5 69°; C3-S4-C5-C6 150°; C2-C3-C10-C11 11°	1.04
5	C1-C2-C3-S4 142°; C2-C3-S4-C5 175°; C3-S4-C5-C6 150°; C2-C3-C10-C11 -112°	1.26

O/N=C\[C@H](CC1CCCC1)c1ccncn1:

conformer	shape	relative energy (kJ/mol)
1	H17-O1-N2-C3 -179°; N2-C3-C4-C5 -86°; C3-C4-C5-C6 178°; C4-C5-C6-C7 -178°; C3-C4-C11-C12 -125°	0.00
2	H17-O1-N2-C3 -178°; N2-C3-C4-C5 -108°; C3-C4-C5-C6 66°; C4-C5-C6-C7 -176°; C3-C4-C11-C12 -125°	1.74
3	H17-O1-N2-C3 179°; N2-C3-C4-C5 -125°; C3-C4-C5-C6 168°; C4-C5-C6-C7 70°; C3-C4-C11-C12 -108°	6.10
4	H17-O1-N2-C3 178°; N2-C3-C4-C5 -155°; C3-C4-C5-C6 63°; C4-C5-C6-C7 62°; C3-C4-C11-C12 4°	6.13
5	H17-O1-N2-C3 -177°; N2-C3-C4-C5 -80°; C3-C4-C5-C6 179°; C4-C5-C6-C7 -178°; C3-C4-C11-C12 58°	6.66